Geometry and vibrations (calculated, isolated molecules, Å, at the energy minimum)

O=S(=O)(Nc1ccc[nH]1)c1cccc2sncc12, C11H9N3O2S2:

Vibrational wavenumbers, cm⁻¹: 28, 48, 67, 95, 110, 153, 185, 201, 266, 279, 292, 318, 354, 397, 413, 471, 490, 515, 530, 548, 561, 572, 594, 625, 640, 658, 717, 727, 746, 762, 763, 800, 809, 840, 879, 884, 896, 902, 909, 937, 996, 996, 1049, 1077, 1111, 1128, 1142, 1184, 1198, 1230, 1239, 1268, 1307, 1314, 1355, 1364, 1424, 1432, 1452, 1470, 1490, 1510, 1514, 1595, 1618, 1629, 3193, 3206, 3216, 3232, 3248, 3263, 3282, 3588, 3667
Zero-point energy: 5.267 eV
Entropy at 298.15 K (vibrations below 60 cm^-1 counted as 60): 508.0 J/(mol K)
Rotational constants (GHz): 0.487, 0.382, 0.258

27
O=S(=O)(Nc1ccc[nH]1)c1cccc2sncc12
H 2.827 -1.831 2.996
H 2.453 -2.382 0.607
H -1.513 0.186 -3.062
C -0.149 -0.313 2.542
H -2.649 2.391 -2.565
N -2.306 0.597 1.698
H 1.149 2.135 -0.491
C -1.687 2.113 -2.176
N -1.109 0.919 -2.507
N 0.857 -0.364 -2.025
C -1.648 -0.063 0.783
H 1.168 -0.496 4.249
C 1.932 -1.481 2.504
C 1.728 -1.793 1.149
C 1.007 -0.739 3.208
O 1.415 -2.702 -1.561
C -0.833 2.776 -1.328
S 0.425 -1.738 -1.220
H -2.070 -0.158 -0.205
S -1.473 0.612 3.135
H 1.858 -0.237 -2.050
O -0.960 -1.937 -1.498
H -1.004 3.747 -0.899
C -0.387 -0.619 1.191
C 0.087 0.802 -1.859
C 0.294 1.939 -1.115
C 0.587 -1.368 0.497

O=S(=O)(Nc1cccc(Cc2cnns2)c1)c1ccccc1, C15H13N3O2S2:

Vibrational wavenumbers, cm⁻¹: 13, 30, 36, 50, 58, 72, 104, 111, 188, 195, 203, 232, 275, 288, 298, 319, 337, 404, 409, 424, 449, 482, 502, 530, 549, 555, 578, 612, 622, 630, 644, 663, 700, 704, 724, 737, 739, 771, 782, 814, 860, 865, 871, 889, 900, 927, 933, 951, 982, 997, 998, 1014, 1019, 1019, 1045, 1098, 1107, 1117, 1123, 1147, 1179, 1183, 1188, 1195, 1210, 1220, 1275, 1298, 1300, 1323, 1325, 1344, 1346, 1349, 1373, 1434, 1480, 1486, 1495, 1514, 1524, 1532, 1630, 1634, 1643, 1654, 3055, 3104, 3157, 3177, 3190, 3196, 3200, 3205, 3210, 3216, 3224, 3234, 3553
Zero-point energy: 7.101 eV
Entropy at 298.15 K (vibrations below 60 cm^-1 counted as 60): 585.2 J/(mol K)
Rotational constants (GHz): 0.390, 0.220, 0.165

35
O=S(=O)(Nc1cccc(Cc2cnns2)c1)c1ccccc1
C 2.176 1.387 -1.485
C 1.613 2.567 0.541
C -2.978 -0.076 0.429
S -1.768 1.293 2.598
C -0.004 -1.962 -0.984
C -0.841 -3.189 0.898
C -1.939 -1.151 0.215
H -0.781 -4.038 1.564
H 1.489 1.382 2.325
H 2.389 1.371 -2.544
H 2.046 -0.748 1.158
N -1.285 2.897 2.388
C -1.850 -2.245 1.070
C 1.868 2.572 -0.828
H 1.829 3.499 -1.382
H -3.441 0.195 -0.520
S 2.485 -1.316 -1.604
H -2.568 -2.360 1.871
C 1.986 0.186 0.617
N 0.955 -1.807 -2.025
H -1.037 -0.145 -1.458
C -1.005 -1.013 -0.809
H -2.438 2.635 -0.592
H -3.768 -0.452 1.078
O 2.982 -2.269 -0.669
C -2.377 1.164 1.022
O 3.137 -1.048 -2.842
C 0.083 -3.058 -0.129
H 0.870 -3.781 -0.276
H 0.631 -1.245 -2.801
C 2.228 0.203 -0.754
C 1.679 1.378 1.262
N -1.559 3.312 1.203
H 1.357 3.486 1.046
C -2.166 2.376 0.418

O=S(=O)(Nc1cccc(Cl)c1CCOC(F)(F)F)C1CC1, C12H13ClF3NO3S:

Vibrational wavenumbers, cm⁻¹: 16, 22, 31, 45, 50, 55, 85, 99, 132, 139, 164, 210, 229, 232, 263, 269, 301, 334, 368, 402, 428, 440, 441, 444, 500, 509, 529, 543, 572, 582, 600, 621, 630, 690, 703, 714, 753, 792, 796, 798, 837, 840, 887, 924, 927, 937, 950, 968, 992, 1000, 1066, 1071, 1085, 1092, 1102, 1106, 1119, 1161, 1177, 1192, 1201, 1208, 1216, 1220, 1239, 1275, 1282, 1287, 1312, 1324, 1344, 1361, 1385, 1415, 1436, 1464, 1488, 1490, 1498, 1504, 1525, 1616, 1646, 3069, 3082, 3127, 3136, 3154, 3161, 3196, 3204, 3211, 3219, 3249, 3261, 3542
Zero-point energy: 6.777 eV
Entropy at 298.15 K (vibrations below 60 cm^-1 counted as 60): 612.4 J/(mol K)
Rotational constants (GHz): 0.319, 0.199, 0.147

34
O=S(=O)(Nc1cccc(Cl)c1CCOC(F)(F)F)C1CC1
C -1.218 0.518 -3.868
H 0.664 0.752 -1.260
C 2.417 1.524 1.589
F -1.038 -0.129 -5.023
C -1.122 0.848 1.388
H 2.391 2.540 1.225
F -2.537 0.580 -3.663
Cl -2.945 -2.973 -0.112
H -0.694 1.784 1.715
H -1.994 -1.560 -2.638
C -2.822 -0.844 1.510
C -2.268 0.337 1.981
H 1.435 0.271 3.123
O -0.571 -0.065 -2.850
H 1.586 2.043 3.566
C 1.949 1.210 2.984
C 3.407 1.143 2.657
C -2.204 -1.509 0.459
N 0.652 0.746 -0.247
H -2.743 0.867 2.794
O 3.035 0.618 -0.758
H 0.715 -1.633 -1.229
C -0.512 0.165 0.342
F -0.759 1.749 -3.999
H -3.725 -1.252 1.939
C -0.359 -1.808 -1.247
H 4.056 1.930 3.006
S 2.147 0.353 0.327
H 3.848 0.162 2.581
O 2.114 -0.938 0.946
C -1.028 -1.048 -0.136
H -0.512 -2.875 -1.101
H -0.457 -2.057 -3.391
C -0.911 -1.449 -2.611